Calculated geometry (isolated molecules, Å, at the energy minimum)

31
C12H18O
H 2.96 -0.65 0.53
C 1.12 1.03 1.46
H -3.47 -2.76 1.28
O -1.30 -2.38 0.03
H 2.53 0.40 -0.81
H -0.93 1.81 -1.74
H 0.10 3.63 -0.24
C 2.19 -0.46 -0.23
H -0.21 -0.50 -1.30
H 2.29 -2.57 -3.00
C -1.62 -0.02 0.22
H 1.64 -2.55 -0.66
C 0.63 2.26 1.29
C -3.17 -1.72 1.34
H -2.43 0.39 -0.39
H 1.74 0.82 2.32
H 0.85 3.02 2.04
H 2.80 -0.80 -2.89
H -2.92 -1.47 2.38
C 2.06 -1.66 -1.12
C -1.96 -1.47 0.48
C 2.40 -1.68 -2.40
C 0.88 -0.11 0.50
H -1.26 2.79 0.46
H -4.00 -1.07 1.05
C -0.22 2.66 0.12
H 0.81 1.72 -1.51
C -0.27 0.20 -0.46
H 0.61 -1.00 1.09
H -1.68 0.52 1.17
C -0.15 1.62 -1.00
SMILES: C=CC[C@H]1C=CCC[C@@H]1CC(C)=O